## Computed bond dissociation enthalpies (gas phase, 298.15 K, from a machine-learned potential, ±2 kJ/mol)

### C=C(C=COC(F)(F)F)c1ccc(C)cc1

bond	radicals formed	bond dissociation enthalpy (kJ/mol)
C-O	C=C(C=C[O])c1ccc(C)cc1 + F[C](F)F	303
C-H	[CH2]c1ccc(C(=C)C=COC(F)(F)F)cc1 + hydrogen atom ([H])	378
C-C	C=C(C=COC(F)(F)F)c1cc[c]cc1 + methyl radical ([CH3])	433
C-H	C=C([C]=COC(F)(F)F)c1ccc(C)cc1 + hydrogen atom ([H])	437
C-C	C=[C]C=COC(F)(F)F + Cc1cc[c]cc1	442
C-C	C=[C]c1ccc(C)cc1 + [CH]=COC(F)(F)F	461
C-O	[CH]=CC(=C)c1ccc(C)cc1 + [O]C(F)(F)F	461
C-H	C=C(C=COC(F)(F)F)c1[c]cc(C)cc1 + hydrogen atom ([H])	468
C-H	C=C(C=[C]OC(F)(F)F)c1ccc(C)cc1 + hydrogen atom ([H])	469
C-H	[CH]=C(C=COC(F)(F)F)c1ccc(C)cc1 + hydrogen atom ([H])	470
C-H	C=C(C=COC(F)(F)F)c1c[c]c(C)cc1 + hydrogen atom ([H])	471
C-F	C=C(C=CO[C](F)F)c1ccc(C)cc1 + fluorine atom ([F])	533

### Nc1c[nH]c2cc(O)ccc12

bond	radicals formed	bond dissociation enthalpy (kJ/mol)
N-H	NC1=C[N]c2cc(O)ccc21 + hydrogen atom ([H])	331
O-H	Nc1c[nH]c2cc([O])ccc12 + hydrogen atom ([H])	340
N-H	[NH]c1c[nH]c2cc(O)ccc12 + hydrogen atom ([H])	345
C-N	amino radical ([NH2]) + Oc1ccc2[c]c[nH]c2c1	445
C-H	Nc1[c][nH]c2cc(O)ccc12 + hydrogen atom ([H])	460
C-O	Nc1c[nH]c2c[c]ccc12 + hydroxyl radical ([OH])	464
C-H	Nc1c[nH]c2cc(O)c[c]c12 + hydrogen atom ([H])	473
C-H	Nc1c[nH]c2cc(O)[c]cc12 + hydrogen atom ([H])	475
C-H	Nc1c[nH]c2[c]c(O)ccc12 + hydrogen atom ([H])	479